Calculated conformers (isolated molecules, atoms numbered as in the SMILES, hydrogens last, ±0.1 kcal/mol)

**OCC[C@H]1COC[C@H]1CO[C@H]1NCCCO1**

conformer,shape,ΔE (kcal/mol)
1,H17-O1-C2-C3 41°; O1-C2-C3-C4 56°; C2-C3-C4-C5 164°; C7-C8-C9-O10 -169°; C8-C9-O10-C11 -177°; O10 on C11 axial; hydrogen bond O1-H···O10 1.90 Å,0.00
2,H17-O1-C2-C3 -180°; O1-C2-C3-C4 -64°; C2-C3-C4-C5 72°; C7-C8-C9-O10 -62°; C8-C9-O10-C11 177°; O10 on C11 axial,2.57
3,H17-O1-C2-C3 179°; O1-C2-C3-C4 -64°; C2-C3-C4-C5 74°; C7-C8-C9-O10 -66°; C8-C9-O10-C11 -91°; O10 on C11 axial,4.19
4,H17-O1-C2-C3 65°; O1-C2-C3-C4 58°; C2-C3-C4-C5 60°; C7-C8-C9-O10 49°; C8-C9-O10-C11 179°; O10 on C11 axial,4.99
5,H17-O1-C2-C3 -180°; O1-C2-C3-C4 60°; C2-C3-C4-C5 62°; C7-C8-C9-O10 -176°; C8-C9-O10-C11 85°; O10 on C11 equatorial,5.86

**OCC[C@H]1COC[C@H]1CO[C@@H]1NCCCO1**

conformer,shape,ΔE (kcal/mol)
1,H17-O1-C2-C3 177°; O1-C2-C3-C4 177°; C2-C3-C4-C5 72°; C7-C8-C9-O10 -67°; C8-C9-O10-C11 173°; O10 on C11 axial,0.00
2,H17-O1-C2-C3 -60°; O1-C2-C3-C4 -179°; C2-C3-C4-C5 74°; C7-C8-C9-O10 -64°; C8-C9-O10-C11 172°; O10 on C11 equatorial,0.18
3,H17-O1-C2-C3 -63°; O1-C2-C3-C4 -179°; C2-C3-C4-C5 -49°; C7-C8-C9-O10 -177°; C8-C9-O10-C11 -179°; O10 on C11 equatorial,0.26
4,H17-O1-C2-C3 63°; O1-C2-C3-C4 177°; C2-C3-C4-C5 74°; C7-C8-C9-O10 50°; C8-C9-O10-C11 -167°; O10 on C11 axial,0.51
5,H17-O1-C2-C3 58°; O1-C2-C3-C4 179°; C2-C3-C4-C5 -47°; C7-C8-C9-O10 48°; C8-C9-O10-C11 -168°; O10 on C11 axial,1.01

**OCC[C@H]1COC[C@@H]1CO[C@H]1NCCCO1**

conformer,shape,ΔE (kcal/mol)
1,H17-O1-C2-C3 64°; O1-C2-C3-C4 176°; C2-C3-C4-C5 63°; C7-C8-C9-O10 63°; C8-C9-O10-C11 -177°; O10 on C11 axial,0.00
2,H17-O1-C2-C3 -66°; O1-C2-C3-C4 -69°; C2-C3-C4-C5 76°; C7-C8-C9-O10 -64°; C8-C9-O10-C11 -176°; O10 on C11 axial,0.70
3,H17-O1-C2-C3 -71°; O1-C2-C3-C4 69°; C2-C3-C4-C5 -62°; C7-C8-C9-O10 -64°; C8-C9-O10-C11 179°; hydrogen bond O1-H···O6 1.89 Å,1.60
4,H17-O1-C2-C3 -72°; O1-C2-C3-C4 69°; C2-C3-C4-C5 -61°; C7-C8-C9-O10 61°; C8-C9-O10-C11 -165°; hydrogen bond O1-H···O6 1.90 Å,3.34
5,H17-O1-C2-C3 -180°; O1-C2-C3-C4 -65°; C2-C3-C4-C5 74°; C7-C8-C9-O10 61°; C8-C9-O10-C11 178°,3.88

**OCC[C@H]1COC[C@@H]1CO[C@@H]1NCCCO1**

conformer,shape,ΔE (kcal/mol)
1,H17-O1-C2-C3 177°; O1-C2-C3-C4 64°; C2-C3-C4-C5 168°; C7-C8-C9-O10 -64°; C8-C9-O10-C11 177°; O10 on C11 axial,0.00
2,H17-O1-C2-C3 -180°; O1-C2-C3-C4 -64°; C2-C3-C4-C5 70°; C7-C8-C9-O10 -176°; C8-C9-O10-C11 -173°; O10 on C11 equatorial,0.89
3,H17-O1-C2-C3 180°; O1-C2-C3-C4 -66°; C2-C3-C4-C5 70°; C7-C8-C9-O10 -62°; C8-C9-O10-C11 -176°; O10 on C11 equatorial,1.04
4,H17-O1-C2-C3 -72°; O1-C2-C3-C4 -70°; C2-C3-C4-C5 -53°; C7-C8-C9-O10 -60°; C8-C9-O10-C11 178°; O10 on C11 axial,1.21
5,H17-O1-C2-C3 -71°; O1-C2-C3-C4 68°; C2-C3-C4-C5 -61°; C7-C8-C9-O10 -63°; C8-C9-O10-C11 -177°; hydrogen bond O1-H···O6 1.89 Å,2.81

**CCOc1cncnc1SC**

conformer,shape,ΔE (kcal/mol)
1,C1-C2-O3-C4 -179°; C2-O3-C4-C5 -1°; N8-C9-S10-C11 0°,0.00
2,C1-C2-O3-C4 79°; C2-O3-C4-C5 1°; N8-C9-S10-C11 1°,1.18
3,C1-C2-O3-C4 -174°; C2-O3-C4-C5 -92°; N8-C9-S10-C11 2°,2.05

**CN(C)C(F)(F)c1ncnc(Oc2cccc(C#N)c2)n1**

conformer,shape,ΔE (kcal/mol)
1,C1-N2-C4-F5 173°; N2-C4-C7-N8 -90°; N10-C11-O12-C13 178°; C11-O12-C13-C14 95°,0.00
2,C1-N2-C4-F5 178°; N2-C4-C7-N8 -107°; N10-C11-O12-C13 179°; C11-O12-C13-C14 110°,0.02
3,C1-N2-C4-F5 176°; N2-C4-C7-N8 -110°; N10-C11-O12-C13 -180°; C11-O12-C13-C14 83°,0.08
4,C1-N2-C4-F5 173°; N2-C4-C7-N8 -89°; N10-C11-O12-C13 -179°; C11-O12-C13-C14 68°,0.14
5,C1-N2-C4-F5 57°; N2-C4-C7-N8 -88°; N10-C11-O12-C13 -2°; C11-O12-C13-C14 -90°,0.76